Reaction energies, calculated (gas phase, 298.15 K, ±2 to 6 kJ/mol)

reaction: ΔH (kJ/mol)
- O=C(O)c1ccc([N+](=O)[O-])nn1 + methane (C) ⇌ Cc1ccc([N+](=O)[O-])nn1 + formic acid (O=CO): 19.8
- O=C(O)c1ccc([N+](=O)[O-])nn1 + nitric acid (O[N+](=O)[O-]) ⇌ O=C(O)c1nnc([N+](=O)[O-])cc1[N+](=O)[O-] + water (O): -61.7
- O=C(O)c1ccc([N+](=O)[O-])nn1 + nitric acid (O[N+](=O)[O-]) ⇌ O=C(O)c1cc([N+](=O)[O-])c([N+](=O)[O-])nn1 + water (O): -64.3
- O=C(O)c1ccc([N+](=O)[O-])nn1 + 3 hydrogen ([H][H]) ⇌ Nc1ccc(C(=O)O)nn1 + 2 water (O): -520.4
- NC1OC1c1ccco1 + water (O) ⇌ NC(O)C(O)c1ccco1: -97.4
- NC1OC1c1ccco1 + chlorine (ClCl) ⇌ NC1OC1c1ccc(Cl)o1 + hydrogen chloride (Cl): -109.0
- NC1OC1c1ccco1 + nitric acid (O[N+](=O)[O-]) ⇌ NC1OC1c1cc([N+](=O)[O-])co1 + water (O): -112.7
- NC1OC1c1ccco1 + chlorine (ClCl) ⇌ NC1OC1c1cc(Cl)co1 + hydrogen chloride (Cl): -109.0
- C=Cc1ccc(S(C)(=O)=O)[nH]1 + chlorine (ClCl) ⇌ C=Cc1ccc(S(=O)(=O)CCl)[nH]1 + hydrogen chloride (Cl): -98.7
- C=Cc1ccc(S(C)(=O)=O)[nH]1 + methane (C) ⇌ ethylene (C=C) + Cc1ccc(S(C)(=O)=O)[nH]1: 30.7
- C=Cc1ccc(S(C)(=O)=O)[nH]1 + hydrogen bromide (Br) ⇌ CC(Br)c1ccc(S(C)(=O)=O)[nH]1: -65.0
- C=Cc1ccc(S(C)(=O)=O)[nH]1 + chlorine (ClCl) ⇌ C=Cc1cc(Cl)c(S(C)(=O)=O)[nH]1 + hydrogen chloride (Cl): -108.8
- CC(C=Nc1nc([Si](C)(C)C)cnc1CO)(c1c[nH]cn1)C(F)F + nitric acid (O[N+](=O)[O-]) ⇌ CC(C=Nc1nc([Si](C)(C)C)cnc1CO)(c1nc[nH]c1[N+](=O)[O-])C(F)F + water (O): -100.8
- CC(C=Nc1nc([Si](C)(C)C)cnc1CO)(c1c[nH]cn1)C(F)F + chlorine (ClCl) ⇌ CC(C=Nc1nc([Si](C)(C)C)cnc1CO)(c1c[nH]cn1)C(F)(F)Cl + hydrogen chloride (Cl): -109.4
- CC(C=Nc1nc([Si](C)(C)C)cnc1CO)(c1c[nH]cn1)C(F)F + methane (C) ⇌ methanol (CO) + Cc1ncc([Si](C)(C)C)nc1N=CC(C)(c1c[nH]cn1)C(F)F: 33.8
- CC(C=Nc1nc([Si](C)(C)C)cnc1CO)(c1c[nH]cn1)C(F)F + chlorine (ClCl) ⇌ CC(C=Nc1nc([Si](C)(C)C)cnc1CO)(c1nc[nH]c1Cl)C(F)F + hydrogen chloride (Cl): -95.1
- CN(C)CCS(C)=O + chlorine (ClCl) ⇌ CN(C)C(Cl)CS(C)=O + hydrogen chloride (Cl): -148.1
- CN(C)CCS(C)=O + methane (C) ⇌ CCS(C)=O + trimethylamine (CN(C)C): 14.2
- CN(C)CCS(C)=O + chlorine (ClCl) ⇌ CN(C)CCS(=O)CCl + hydrogen chloride (Cl): -102.5
- CN(C)CCS(C)=O + methane (C) ⇌ CCN(C)C + dimethyl sulfoxide (CS(C)=O): 14.3